## Computed enthalpies of isomers (isolated molecules, 298.15 K)

### C6H14O2Si (±0.8 kJ/mol)

isomer,enthalpy above the lowest of these (kJ/mol)
C[Si](C)(C)C/C(O)=C\O,16
C[Si](C)(C)C/C(O)=C/O,0

### C8H15F2NO (±0.9 kJ/mol)

isomer,enthalpy above the lowest of these (kJ/mol)
CO/C(CC(F)F)=N\CC(C)C,18
CO/C(CC(F)F)=N/CC(C)C,0

### C12H14N2Si (±1 kJ/mol)

isomer,enthalpy above the lowest of these (kJ/mol)
C=C[C@H](N/C=C\[SiH3])c1ccc(C#N)cc1,9
C=C[C@H](N/C=C/[SiH3])c1ccc(C#N)cc1,0

### C4H8F3NO2S (±2 kJ/mol)

isomer,enthalpy above the lowest of these (kJ/mol)
C[S@](=O)[C@@H](N)COC(F)(F)F,68
C[S@](=O)C[C@@H](N)OC(F)(F)F,45
C[S@](=O)[C@@](N)(O)CC(F)(F)F,30
CCNS(=O)(=O)CC(F)(F)F,17
CS(=O)(=O)[C@H](N)CC(F)(F)F,0

### C12H16NOP (±1 kJ/mol)

isomer,enthalpy above the lowest of these (kJ/mol)
CP(C)[C@H]1CC[C@H](c2ccncc2)C1=O,3
CP(C)[C@H]1CC[C@@H](c2ccncc2)C1=O,0

### C6H9FO2 (±0.8 kJ/mol)

isomer,enthalpy above the lowest of these (kJ/mol)
CO[C@H]1CC[C@@H](F)C1=O,1
CO[C@H]1CC[C@H](F)C1=O,0

### C15H31N3O3 (±1.3 kJ/mol)

isomer,enthalpy above the lowest of these (kJ/mol)
CO[C@]1(OC[C@]2(C(C)(C)C)CCNC2)CC[C@@H](NN)CO1,7
CO[C@]1(OC[C@@]2(C(C)(C)C)CCNC2)CC[C@@H](NN)CO1,4
CO[C@]1(OC[C@]2(C(C)(C)C)CCNC2)CC[C@H](NN)CO1,0
CO[C@]1(OC[C@@]2(C(C)(C)C)CCNC2)CC[C@H](NN)CO1,0

### C10H17N (±0.9 kJ/mol)

isomer,enthalpy above the lowest of these (kJ/mol)
C=CCCN(C)/C=C\C1CC1,13
C=CCCN(C)/C=C/C1CC1,0